# Proton affinities, calculated (gas phase, 298.15 K, from a machine-learned potential, ±0.03 eV)

## COC(=O)C1C(COC(=O)Oc2ncn[nH]2)CCCCCN1C#N

ion formed: atom; proton affinity (eV)
COC(=O)C1C(COC(=O)Oc2[nH]nc[nH+]2)CCCCCN1C#N: N; 9.925
COC(=O)C1C(COC(=O)Oc2nc[nH+][nH]2)CCCCCN1C#N: N; 9.692
COC(=O)C1C(COC(=O)Oc2ncn[nH]2)CCCCCN1C#[NH+]: N; 9.119
COC(=[OH+])C1C(COC(=O)Oc2ncn[nH]2)CCCCCN1C#N: O; 8.704
COC(=O)C1C(COC(=O)Oc2ncn[nH]2)CCCCC[NH+]1C#N: N; 8.624
C[OH+]C(=O)C1C(COC(=O)Oc2ncn[nH]2)CCCCCN1C#N: O; 8.134

## COC(=O)C1C(NC(=O)C2CCC2)N1B(O)O

COC(=O)C1C(NC(=O)C2CCC2)[NH+]1B(O)O: N; 9.490
COC(=O)C1C(NC(=[OH+])C2CCC2)N1B(O)O: O; 9.310
COC(=[OH+])C1C(NC(=O)C2CCC2)N1B(O)O: O; 8.882